Dissociation curves (calculated, gas phase, molecules kept rigid in the shapes that they have in contact, zero with the same shapes far apart, ±0.4 kJ/mol)

**C=COCS and dimethyl sulfide, CSC, S···S**

distance (Å): energy (kJ/mol)
3.36: -17.6
3.56: -23.5
3.76: -25.0
3.96: -24.1
4.16: -22.0
4.46: -18.2
4.76: -14.5
5.26: -9.6
5.76: -6.3
6.76: -2.9
7.76: -1.4
9.76: -0.5

**N#CC(Cl)Cl and ethylene oxide, C1CO1, C···O**

2.53: -17.0
2.73: -27.5
2.93: -30.0
3.13: -28.6
3.33: -25.5
3.63: -20.2
3.93: -15.6
4.43: -10.0
4.93: -6.6
5.93: -3.1
6.93: -1.7
8.93: -0.7

**S[C@@H]1CS1 and thiophene, c1ccsc1, S···S**

3.78: -9.4
3.98: -17.8
4.18: -19.8
4.38: -18.7
4.58: -16.5
4.88: -12.8
5.18: -9.6
5.68: -5.9
6.18: -3.6
7.18: -1.4
8.18: -0.7
10.18: -0.2

**uracil, O=c1cc[nH]c(=O)[nH]1 and fluorine, FF, O···F**

2.20: -2.0
2.40: -7.9
2.60: -9.1
2.80: -8.5
3.00: -7.2
3.30: -5.2
3.60: -3.6
4.10: -1.8
4.60: -0.9
5.60: -0.1
6.60: 0.1
8.60: 0.0

**pyrrole, c1cc[nH]c1 and carbon disulfide, S=C=S, C···S**

3.22: -5.8
3.42: -12.0
3.62: -13.5
3.82: -12.8
4.02: -11.2
4.32: -8.5
4.62: -6.3
5.12: -3.6
5.62: -2.0
6.62: -0.8
7.62: -0.3
9.62: -0.1

**ClCCCCCl and fluorobenzene, Fc1ccccc1, Cl···C**

3.45: -13.5
3.65: -18.5
3.85: -19.7
4.05: -19.0
4.25: -17.3
4.55: -14.2
4.85: -11.4
5.35: -7.6
5.85: -5.0
6.85: -2.0
7.85: -0.9
9.85: -0.1